Calculated reaction enthalpies from bond strengths (isolated molecules, 298.15 K, bond dissociation enthalpies in kcal/mol, machine-learned potential, ±0.5 kcal/mol)

C=CCCCCC(=O)O + water (O) -> C=CCCO + propionic acid (CCC(=O)O): ΔH 10.8 kcal/mol
  broken: C-C in C=CCCCCC(=O)O 89.6, O-H in water (O) 118.6
  formed: C-O in C=CCCO 95.5, C-H in propionic acid (CCC(=O)O) 101.9